Computed enthalpies of isomers of C6H10F2N2O (isolated molecules, 298.15 K, ±0.5 kcal/mol)

{"isomer": "CN(/C=C/C(N)=O)CC(F)F", "delta_h_relative_to_the_lowest_isomer_listed_kcal_per_mol": 0.0}
{"isomer": "CN(C)/C=N/C(=O)CC(F)F", "delta_h_relative_to_the_lowest_isomer_listed_kcal_per_mol": 0.2}
{"isomer": "C=C[C@@H](N)C(=O)NCC(F)F", "delta_h_relative_to_the_lowest_isomer_listed_kcal_per_mol": 1.3}
{"isomer": "COC[C@@](N)(C#N)CC(F)F", "delta_h_relative_to_the_lowest_isomer_listed_kcal_per_mol": 16.3}
{"isomer": "O/N=C(/C(F)F)[C@@H]1CCCN1", "delta_h_relative_to_the_lowest_isomer_listed_kcal_per_mol": 40.8}